Bonds broken and formed (computed, isolated molecules, 298.15 K, bond dissociation enthalpies in kJ/mol, ±2 kJ/mol)

COOC(=O)CCO + water, O -> COOC(=O)CO + methanol, CO: ΔH 74.5 kJ/mol
  broken: C-C in COOC(=O)CCO 357.4, O-H in water, O 496.4
  formed: C-O in COOC(=O)CO 377.7, C-H in methanol, CO 401.6

OCC(CC1CCC1)C1CCC1 + ammonia, N -> aminomethylcyclobutane, NCC1CCC1 + (2-hydroxyethyl)cyclobutane, OCCC1CCC1: ΔH 45.3 kJ/mol
  broken: C-C in OCC(CC1CCC1)C1CCC1 363.7, N-H in ammonia, N 448.6
  formed: C-N in aminomethylcyclobutane, NCC1CCC1 354.1, C-H in (2-hydroxyethyl)cyclobutane, OCCC1CCC1 412.9